Calculated bond dissociation enthalpy by substituent (gas phase, 298.15 K, ±2 kJ/mol)

{"substituent": "fluoro", "molecule": "CC(F)C=O", "product": "[CH2]C(F)C=O + [H]", "bond_dissociation_enthalpy_kj_per_mol": 431}
{"substituent": "hydroxy", "molecule": "CC(O)C=O", "product": "[CH2]C(O)C=O + [H]", "bond_dissociation_enthalpy_kj_per_mol": 428}
{"substituent": "propargyl", "molecule": "C#CCC(C)C=O", "product": "C#CCC([CH2])C=O + [H]", "bond_dissociation_enthalpy_kj_per_mol": 424}
{"substituent": "dihydroxyboryl", "molecule": "CC(C=O)B(O)O", "product": "[CH2]C(C=O)B(O)O + [H]", "bond_dissociation_enthalpy_kj_per_mol": 422}
{"substituent": "methoxy", "molecule": "COC(C)C=O", "product": "[CH2]C(C=O)OC + [H]", "bond_dissociation_enthalpy_kj_per_mol": 428}

{"substituent": "methoxycarbonyl", "molecule": "COC(=O)CC(N=O)NC(C)=O", "product": "COC(=O)C[C](N=O)NC(C)=O + [H]", "bond_dissociation_enthalpy_kj_per_mol": 304}
{"substituent": "isopropenyl", "molecule": "C=C(C)CC(N=O)NC(C)=O", "product": "C=C(C)C[C](N=O)NC(C)=O + [H]", "bond_dissociation_enthalpy_kj_per_mol": 297}
{"substituent": "allyl", "molecule": "C=CCCC(N=O)NC(C)=O", "product": "C=CCC[C](N=O)NC(C)=O + [H]", "bond_dissociation_enthalpy_kj_per_mol": 290}
{"substituent": "difluoromethyl", "molecule": "CC(=O)NC(CC(F)F)N=O", "product": "CC(=O)N[C](CC(F)F)N=O + [H]", "bond_dissociation_enthalpy_kj_per_mol": 294}
{"substituent": "4-fluorophenyl", "molecule": "CC(=O)NC(Cc1ccc(F)cc1)N=O", "product": "CC(=O)N[C](Cc1ccc(F)cc1)N=O + [H]", "bond_dissociation_enthalpy_kj_per_mol": 292}

{"substituent": "H", "molecule": "Cc1cccc(C(F)(F)F)c1", "product": "[CH3] + FC(F)(F)c1c[c]ccc1", "bond_dissociation_enthalpy_kj_per_mol": 435}
{"substituent": "allyl", "molecule": "C=CCCc1cccc(C(F)(F)F)c1", "product": "[CH2]CC=C + FC(F)(F)c1c[c]ccc1", "bond_dissociation_enthalpy_kj_per_mol": 435}
{"substituent": "hydroxy", "molecule": "OCc1cccc(C(F)(F)F)c1", "product": "[CH2]O + FC(F)(F)c1c[c]ccc1", "bond_dissociation_enthalpy_kj_per_mol": 416}
{"substituent": "propynyl", "molecule": "CC#CCc1cccc(C(F)(F)F)c1", "product": "[CH2]C#CC + FC(F)(F)c1c[c]ccc1", "bond_dissociation_enthalpy_kj_per_mol": 380}
{"substituent": "carboxy", "molecule": "O=C(O)Cc1cccc(C(F)(F)F)c1", "product": "[CH2]C(=O)O + FC(F)(F)c1c[c]ccc1", "bond_dissociation_enthalpy_kj_per_mol": 411}